A distorted molecule: computed positions (Å) and forces (kJ/mol/Å, ±0.9); atoms in the order of the SMILES, hydrogens last

N#Cc1ccc([C@@H]2N[C@@H]2CCO)cc1:

Energy above the relaxed shape: 37.5 kJ/mol

N1: at (-1.865, -4.941, 2.215); force (4.3, 4.7, -5.9)
C2: at (-1.312, -4.055, 1.713); force (-0.7, 16.3, 15.7)
C3: at (-0.625, -2.962, 1.089); force (20.5, -152.8, -167.7)
C4: at (-0.441, -1.759, 1.664); force (-257.8, 52.9, 608.2)
C5: at (0.183, -0.693, 1.156); force (122.2, 125.9, -165.4)
C6: at (0.710, -0.837, -0.127); force (22.4, 31.5, -28.6)
C7: at (1.407, 0.277, -0.818); force (3.8, -2.3, -5.5)
N8: at (1.607, 1.529, -0.078); force (-3.8, -1.8, 0.6)
C9: at (0.709, 1.522, -1.252); force (2.2, 0.7, 0.1)
C10: at (-0.750, 1.792, -0.991); force (1.5, 0.7, 1.7)
C11: at (-0.963, 3.138, -0.309); force (1.3, -1.8, -0.1)
O12: at (-0.513, 3.123, 1.032); force (2.7, -1.7, -0.2)
C13: at (0.568, -2.056, -0.791); force (-1.5, -3.8, 2.9)
C14: at (-0.094, -3.116, -0.193); force (0.6, -34.7, -31.8)
H15: at (-0.893, -1.638, 2.757); force (94.3, -24.8, -226.6)
H16: at (0.299, 0.247, 1.674); force (-9.4, -13.4, 9.8)
H17: at (2.223, -0.041, -1.456); force (-0.6, 1.2, -0.7)
H18: at (2.503, 1.934, -0.315); force (0.7, -0.1, -0.3)
H19: at (1.109, 1.986, -2.147); force (-0.5, -0.5, 1.0)
H20: at (-1.282, 1.772, -1.943); force (-0.5, 0.1, -1.6)
H21: at (-1.178, 1.015, -0.359); force (-0.7, -0.3, 0.5)
H22: at (-2.024, 3.376, -0.279); force (-1.5, 0.6, 0.1)
H23: at (-0.461, 3.929, -0.879); force (0.1, 0.1, -0.3)
H24: at (0.347, 2.685, 1.027); force (-2.8, 2.0, -0.1)
H25: at (0.980, -2.176, -1.784); force (0.6, 0.1, -1.2)
H26: at (-0.203, -4.060, -0.708); force (2.6, 1.2, -4.7)

Bond to hydrogen, length, relaxed length, force on H away from its neighbour:
C4–H15 1.189 1.081 -246.7
C5–H16 1.080 1.080 -8.0
C7–H17 1.084 1.084 -0.4
N8–H18 1.011 1.011 0.7
C9–H19 1.085 1.085 -1.2
C10–H20 1.091 1.091 1.6
C10–H21 1.089 1.089 0.8
C11–H22 1.088 1.088 1.6
C11–H23 1.097 1.097 0.3
O12–H24 0.965 0.965 -3.4
C13–H25 1.082 1.082 1.3
C14–H26 1.081 1.081 0.9